**Deprotonation enthalpies (computed, gas phase, 298.15 K, from a machine-learned potential, ±1.8 kJ/mol)**

C=COCC(N)=O

| ion formed | atom | deprotonation enthalpy (kJ/mol) |
| --- | --- | --- |
| C=COCC([NH-])=O | N | 1494.1 |
| C=CO[CH-]C(N)=O | C | 1559.1 |

O=CC1C=C(F)C1

| ion formed | atom | deprotonation enthalpy (kJ/mol) |
| --- | --- | --- |
| O=C[C-]1C=C(F)C1 | C | 1506.3 |